**Computed geometry and vibrations of COC(=O)c1ccc2cccc(CN)c2c1, C13H13NO2 (isolated molecules, Å, at the energy minimum)**

29
C13H13NO2
O 2.14 3.35 -0.52
H 0.62 1.07 3.49
C 1.06 1.70 1.50
O 1.36 1.98 -2.12
H 0.25 0.04 -1.34
H 3.00 2.94 -2.93
N -2.14 -1.41 -1.87
H 1.70 2.44 -4.05
C -1.27 -2.39 2.60
C -1.39 -2.70 1.23
H -3.03 -1.54 -1.40
C 0.31 0.25 -0.28
H 1.49 3.86 -2.98
H -1.67 -3.08 3.34
C 1.93 2.87 -3.08
C 1.54 2.35 -0.84
C -0.90 -1.86 0.26
C -0.12 -0.35 2.04
H -1.37 -3.24 -1.29
H 1.57 2.61 1.79
H -0.17 -2.05 -1.75
C 0.54 0.85 2.43
C -1.10 -2.18 -1.20
H -0.56 -1.00 4.05
H -1.88 -3.61 0.93
C 0.95 1.40 0.13
C -0.66 -1.24 3.00
C -0.24 -0.65 0.66
H -1.94 -0.42 -1.81

Vibrational wavenumbers, cm⁻¹: 41, 65, 82, 112, 126, 146, 168, 190, 217, 255, 282, 307, 334, 356, 431, 441, 489, 501, 517, 528, 593, 633, 666, 722, 762, 781, 795, 814, 852, 865, 893, 902, 920, 931, 938, 990, 999, 1008, 1056, 1081, 1103, 1140, 1155, 1164, 1186, 1187, 1224, 1232, 1258, 1292, 1322, 1365, 1372, 1393, 1408, 1415, 1476, 1480, 1492, 1496, 1507, 1509, 1550, 1628, 1643, 1669, 1672, 1777, 3058, 3066, 3102, 3148, 3170, 3180, 3180, 3183, 3201, 3215, 3216, 3497, 3578
Zero-point energy: 620.2 kJ/mol
Entropy at 298.15 K (vibrations below 60 cm^-1 counted as 60): 495.9 J/(mol K)
Rotational constants (GHz): 0.900, 0.359, 0.263